Conformers (computed, isolated molecules, atoms numbered as in the SMILES, hydrogens last, ±0.4 kJ/mol)

CC(=O)OCN=[N+]=[N-]

conformer  shape                                                    relative energy (kJ/mol)
1          C1-C2-O4-C5 180°; C2-O4-C5-N6 -78°; O4-C5-N6-N7 99°      0.0
2          C1-C2-O4-C5 -176°; C2-O4-C5-N6 85°; O4-C5-N6-N7 66°      4.0
3          C1-C2-O4-C5 -179°; C2-O4-C5-N6 -179°; O4-C5-N6-N7 -67°   6.1
4          C1-C2-O4-C5 -179°; C2-O4-C5-N6 178°; O4-C5-N6-N7 67°     6.1
5          C1-C2-O4-C5 -180°; C2-O4-C5-N6 -179°; O4-C5-N6-N7 -178°  16.4

COc1ccc(CN=[N+]=[N-])cc1

conformer  shape                                                  relative energy (kJ/mol)
1          C1-O2-C3-C4 -180°; C5-C6-C7-N8 -74°; C6-C7-N8-N9 -54°  0.0
2          C1-O2-C3-C4 179°; C5-C6-C7-N8 -97°; C6-C7-N8-N9 55°    0.7
3          C1-O2-C3-C4 -1°; C5-C6-C7-N8 86°; C6-C7-N8-N9 178°     6.7
4          C1-O2-C3-C4 90°; C5-C6-C7-N8 -105°; C6-C7-N8-N9 53°    13.9